Computed conformers of NCCOc1nnc(S(=O)(=O)Nc2ncco2)cc1Cl (isolated molecules, atoms numbered as in the SMILES, hydrogens last, machine-learned potential, ±0.4 kJ/mol):

conformer: shape, ΔE (kJ/mol)
1: H21-N1-C2-C3 176°; N1-C2-C3-O4 64°; C2-C3-O4-C5 -176°; C3-O4-C5-N6 -3°; N7-C8-S9-O10 -59°, 0.0
2: H21-N1-C2-C3 66°; N1-C2-C3-O4 -64°; C2-C3-O4-C5 179°; C3-O4-C5-N6 3°; N7-C8-S9-O10 -56°, 0.4
3: H21-N1-C2-C3 56°; N1-C2-C3-O4 -62°; C2-C3-O4-C5 177°; C3-O4-C5-N6 3°; N7-C8-S9-O10 171°, 1.4
4: H21-N1-C2-C3 60°; N1-C2-C3-O4 58°; C2-C3-O4-C5 82°; C3-O4-C5-N6 2°; N7-C8-S9-O10 62°, 4.0
5: H21-N1-C2-C3 -164°; N1-C2-C3-O4 -178°; C2-C3-O4-C5 83°; C3-O4-C5-N6 -1°; N7-C8-S9-O10 -64°, 9.0